Conformers, calculated (isolated molecules, atoms numbered as in the SMILES, hydrogens last, ±0.4 kJ/mol)

**C=C/C=C(\O)C(=O)CCl**

{"conformer": "1", "shape": "C1-C2-C3-C4 -179°; C3-C4-O5-H14 -179°; C3-C4-C6-O7 178°; C4-C6-C8-Cl9 -75°; hydrogen bond O5-H···O7 2.01 Å", "energy_above_the_lowest_kj_per_mol": 0.0}
{"conformer": "2", "shape": "C1-C2-C3-C4 -180°; C3-C4-O5-H14 -180°; C3-C4-C6-O7 180°; C4-C6-C8-Cl9 -180°; hydrogen bond O5-H···O7 2.00 Å", "energy_above_the_lowest_kj_per_mol": 2.4}
{"conformer": "3", "shape": "C1-C2-C3-C4 1°; C3-C4-O5-H14 -179°; C3-C4-C6-O7 178°; C4-C6-C8-Cl9 -74°; hydrogen bond O5-H···O7 1.98 Å", "energy_above_the_lowest_kj_per_mol": 8.1}
{"conformer": "4", "shape": "C1-C2-C3-C4 0°; C3-C4-O5-H14 180°; C3-C4-C6-O7 -180°; C4-C6-C8-Cl9 -178°; hydrogen bond O5-H···O7 1.97 Å", "energy_above_the_lowest_kj_per_mol": 10.4}

16
C=C/C=C(\O)C(=O)CCl conformer 1, 0.0 kJ/mol
C -0.63 2.67 1.40
C 0.01 2.01 0.42
C -0.12 0.58 0.24
C 0.53 -0.10 -0.73
O 1.36 0.51 -1.61
C 0.39 -1.55 -0.95
O 1.00 -2.06 -1.88
C -0.50 -2.39 -0.06
Cl 0.28 -2.65 1.52
H -1.27 2.16 2.10
H -0.52 3.74 1.52
H 0.65 2.54 -0.27
H -0.75 0.03 0.92
H 1.68 -0.20 -2.19
H -1.46 -1.92 0.12
H -0.63 -3.36 -0.53

16
C=C/C=C(\O)C(=O)CCl conformer 2, 2.4 kJ/mol
C 1.84 1.11 2.25
C 1.24 0.06 1.67
C 0.40 0.19 0.50
C -0.21 -0.86 -0.09
O -0.07 -2.12 0.37
C -1.07 -0.75 -1.29
O -1.56 -1.77 -1.74
C -1.30 0.61 -1.90
Cl -2.36 0.54 -3.31
H 1.71 2.12 1.87
H 2.47 0.99 3.12
H 1.38 -0.93 2.07
H 0.25 1.17 0.09
H -0.60 -2.67 -0.23
H -0.35 1.04 -2.21
H -1.76 1.27 -1.17

16
C=C/C=C(\O)C(=O)CCl conformer 3, 8.1 kJ/mol
C 1.47 -0.51 2.46
C 0.28 -0.01 2.11
C -0.23 0.17 0.77
C 0.39 -0.15 -0.39
O 1.61 -0.71 -0.45
C -0.21 0.08 -1.72
O 0.44 -0.21 -2.71
C -1.58 0.69 -1.88
Cl -2.84 -0.50 -1.45
H 1.73 -0.59 3.51
H 2.19 -0.84 1.73
H -0.40 0.31 2.90
H -1.22 0.58 0.68
H 1.80 -0.81 -1.40
H -1.72 1.56 -1.25
H -1.72 0.95 -2.92

16
C=C/C=C(\O)C(=O)CCl conformer 4, 10.4 kJ/mol
C -2.94 -0.20 -0.02
C -1.91 -0.77 -0.66
C -0.50 -0.49 -0.47
C 0.06 0.38 0.39
O -0.66 1.16 1.23
C 1.52 0.60 0.52
O 1.91 1.41 1.33
C 2.46 -0.20 -0.37
Cl 4.15 0.15 -0.02
H -2.79 0.56 0.74
H -3.95 -0.49 -0.26
H -2.13 -1.52 -1.41
H 0.19 -1.05 -1.09
H -0.00 1.68 1.72
H 2.27 0.04 -1.41
H 2.30 -1.26 -0.22

**C=C/C=C(\O)C(=O)c1ccc(OC)cc1**

{"conformer": "1", "shape": "C1-C2-C3-C4 179°; C3-C4-O5-H20 -171°; C3-C4-C6-O7 165°; C4-C6-C8-C9 144°; C10-C11-O12-C13 179°; hydrogen bond O5-H···O7 1.96 Å", "energy_above_the_lowest_kj_per_mol": 0.0}
{"conformer": "2", "shape": "C1-C2-C3-C4 -179°; C3-C4-O5-H20 172°; C3-C4-C6-O7 -165°; C4-C6-C8-C9 -145°; C10-C11-O12-C13 -1°; hydrogen bond O5-H···O7 1.95 Å", "energy_above_the_lowest_kj_per_mol": 0.0}
{"conformer": "3", "shape": "C1-C2-C3-C4 4°; C3-C4-O5-H20 172°; C3-C4-C6-O7 -165°; C4-C6-C8-C9 40°; C10-C11-O12-C13 180°; hydrogen bond O5-H···O7 1.93 Å", "energy_above_the_lowest_kj_per_mol": 8.4}

**C=C/C=C(/O)C(=O)c1ccco1**

{"conformer": "1", "shape": "C1-C2-C3-C4 -178°; C3-C4-O5-H17 168°; C3-C4-C6-O7 -156°; C4-C6-C8-C9 -157°; hydrogen bond O5-H···O7 2.00 Å", "energy_above_the_lowest_kj_per_mol": 0.0}
{"conformer": "2", "shape": "C1-C2-C3-C4 177°; C3-C4-O5-H17 -168°; C3-C4-C6-O7 155°; C4-C6-C8-C9 -26°; hydrogen bond O5-H···O7 1.99 Å", "energy_above_the_lowest_kj_per_mol": 0.2}
{"conformer": "3", "shape": "C1-C2-C3-C4 -180°; C3-C4-O5-H17 180°; C3-C4-C6-O7 0°; C4-C6-C8-C9 -180°", "energy_above_the_lowest_kj_per_mol": 8.5}
{"conformer": "4", "shape": "C1-C2-C3-C4 179°; C3-C4-O5-H17 -1°; C3-C4-C6-O7 23°; C4-C6-C8-C9 3°", "energy_above_the_lowest_kj_per_mol": 11.5}
{"conformer": "5", "shape": "C1-C2-C3-C4 47°; C3-C4-O5-H17 169°; C3-C4-C6-O7 -154°; C4-C6-C8-C9 -159°; hydrogen bond O5-H···O7 2.03 Å", "energy_above_the_lowest_kj_per_mol": 12.8}